# Geometry and vibrations of N#Cc1nnc(S(=O)(=O)Nc2cccc3ccoc23)[nH]1, C11H7N5O3S (computed, isolated molecules, Å, at the energy minimum)

27
N#Cc1nnc(S(=O)(=O)Nc2cccc3ccoc23)[nH]1 C11H7N5O3S
O 0.1717 2.0052 -1.2112
C -0.8872 3.0720 0.4784
C -0.1603 -1.7171 -1.4334
H 1.9584 0.3778 -1.9249
H -1.1309 3.5443 -1.6803
C 1.7455 -0.0663 1.3530
N 2.0232 -0.2051 -1.0977
C 0.5638 1.4364 -0.0425
N -0.8558 -2.3146 -0.4371
H -0.4683 -2.8536 0.3212
C 0.2371 1.5787 2.3363
N -4.1062 -2.7932 0.7744
O 1.9434 -2.5837 -0.3738
C 1.1311 0.5263 2.4657
H 1.3745 0.1519 3.4494
C -0.7123 2.9941 -0.8581
N -2.2347 -1.2612 -1.7939
C 1.4587 0.3810 0.0712
O 2.0508 -1.9748 -2.7918
N -0.9584 -1.0772 -2.2516
S 1.6051 -1.7400 -1.4697
C -0.0478 2.0483 1.0507
H -0.2223 2.0232 3.2070
H -1.5301 3.7626 0.9940
C -2.1491 -2.0035 -0.7090
H 2.4435 -0.8800 1.4795
C -3.2433 -2.4314 0.0944

Frequencies (harmonic, cm-1): 7, 21, 38, 89, 96, 112, 146, 197, 200, 215, 226, 279, 300, 334, 366, 413, 459, 483, 518, 535, 555, 561, 576, 584, 606, 616, 624, 632, 677, 708, 721, 745, 766, 773, 811, 852, 882, 887, 907, 925, 986, 1022, 1038, 1050, 1065, 1080, 1091, 1152, 1154, 1188, 1212, 1223, 1286, 1309, 1357, 1366, 1406, 1417, 1428, 1451, 1460, 1492, 1523, 1532, 1584, 1646, 1672, 2302, 3195, 3210, 3222, 3265, 3292, 3537, 3628
Zero-point energy: 4.977 eV
Entropy at 298.15 K (vibrations below 60 cm^-1 counted as 60): 533.1 J/(mol K)
Rotational constants (GHz): 0.386, 0.319, 0.245